Reaction enthalpies from bond strengths, computed (isolated molecules, 298.15 K, bond dissociation enthalpies in kcal/mol, ±0.5 kcal/mol):

CSCCCCCOC(C)=O + N -> CC(N)=O + CSCCCCCO
Broken: C-O in CSCCCCCOC(C)=O 99.7, N-H in N 107.2
Formed: C-N in CC(N)=O 98.0, O-H in CSCCCCCO 104.4
ΔH = 206.9 - 202.4 = 4.5 kcal/mol

CSCCCCCSC + BrBr -> CSCCBr + CSCCCBr
Broken: C-C in CSCCCCCSC 88.1, Br-Br in BrBr 46.0
Formed: C-Br in CSCCBr 70.4, C-Br in CSCCCBr 71.8
ΔH = 134.1 - 142.2 = -8.1 kcal/mol

CSCCCCC[N+](=O)[O-] + C -> CCSC + CCCC[N+](=O)[O-]
Broken: C-C in CSCCCCC[N+](=O)[O-] 81.7, C-H in C 104.7
Formed: C-C in CCSC 81.9, C-H in CCCC[N+](=O)[O-] 101.6
ΔH = 186.4 - 183.5 = 2.9 kcal/mol

FC(F)(F)CCCCCBr + C -> CCCBr + CCCC(F)(F)F
Broken: C-C in FC(F)(F)CCCCCBr 87.4, C-H in C 104.7
Formed: C-C in CCCBr 87.8, C-H in CCCC(F)(F)F 101.8
ΔH = 192.1 - 189.6 = 2.5 kcal/mol

FC(F)(F)CCCCCC1CC1 + Br -> BrCCCC1CC1 + CCC(F)(F)F
Broken: C-C in FC(F)(F)CCCCCC1CC1 90.1, Br-H in Br 87.2
Formed: C-Br in BrCCCC1CC1 71.8, C-H in CCC(F)(F)F 102.9
ΔH = 177.3 - 174.7 = 2.6 kcal/mol